## Calculated conformers (gas phase, atoms numbered as in the SMILES, hydrogens last, ±0.1 kcal/mol)

### C=C/C=C(\C(=O)C(F)F)c1ccc([N+](=O)[O-])cc1

conformer	shape	energy above the lowest (kcal/mol)
1	C1-C2-C3-C4 180°; C3-C4-C5-O6 -36°; C4-C5-C7-F8 -29°; C3-C4-C10-C11 132°; C12-C13-N14-O15 0°	0.00
2	C1-C2-C3-C4 180°; C3-C4-C5-O6 -39°; C4-C5-C7-F8 -162°; C3-C4-C10-C11 -45°; C12-C13-N14-O15 -178°	0.68
3	C1-C2-C3-C4 178°; C3-C4-C5-O6 -82°; C4-C5-C7-F8 -69°; C3-C4-C10-C11 -34°; C12-C13-N14-O15 -177°	1.02
4	C1-C2-C3-C4 -176°; C3-C4-C5-O6 -118°; C4-C5-C7-F8 -174°; C3-C4-C10-C11 -151°; C12-C13-N14-O15 180°	2.51

### CCC(=O)/C=C/COC(C)=O

conformer	shape	energy above the lowest (kcal/mol)
1	C1-C2-C3-O4 1°; C2-C3-C5-C6 -180°; C5-C6-C7-O8 0°; C6-C7-O8-C9 180°; C7-O8-C9-C10 180°	0.00
2	C1-C2-C3-O4 -2°; C2-C3-C5-C6 0°; C5-C6-C7-O8 119°; C6-C7-O8-C9 79°; C7-O8-C9-C10 -180°	0.20
3	C1-C2-C3-O4 0°; C2-C3-C5-C6 0°; C5-C6-C7-O8 0°; C6-C7-O8-C9 -179°; C7-O8-C9-C10 180°	0.35
4	C1-C2-C3-O4 1°; C2-C3-C5-C6 1°; C5-C6-C7-O8 -127°; C6-C7-O8-C9 -178°; C7-O8-C9-C10 -179°	0.66

### CCC(=O)/C=C\COC(C)=O

conformer	shape	energy above the lowest (kcal/mol)
1	C1-C2-C3-O4 0°; C2-C3-C5-C6 179°; C5-C6-C7-O8 -174°; C6-C7-O8-C9 -75°; C7-O8-C9-C10 -178°	0.00
2	C1-C2-C3-O4 -3°; C2-C3-C5-C6 -145°; C5-C6-C7-O8 129°; C6-C7-O8-C9 -79°; C7-O8-C9-C10 -180°	0.97
3	C1-C2-C3-O4 -108°; C2-C3-C5-C6 -178°; C5-C6-C7-O8 174°; C6-C7-O8-C9 75°; C7-O8-C9-C10 178°	1.10
4	C1-C2-C3-O4 -105°; C2-C3-C5-C6 -180°; C5-C6-C7-O8 -179°; C6-C7-O8-C9 179°; C7-O8-C9-C10 -179°	1.49

### CNC[P@](C[N+](=O)[O-])c1nnon1

conformer	shape	energy above the lowest (kcal/mol)
1	C1-N2-C3-P4 162°; N2-C3-P4-C5 -73°; C3-P4-C5-N6 -47°; P4-C5-N6-O7 -80°; C3-P4-C9-N10 170°	0.00
2	C1-N2-C3-P4 159°; N2-C3-P4-C5 39°; C3-P4-C5-N6 73°; P4-C5-N6-O7 -78°; C3-P4-C9-N10 -56°	0.29
3	C1-N2-C3-P4 163°; N2-C3-P4-C5 -71°; C3-P4-C5-N6 -53°; P4-C5-N6-O7 -85°; C3-P4-C9-N10 9°	0.73
4	C1-N2-C3-P4 157°; N2-C3-P4-C5 36°; C3-P4-C5-N6 75°; P4-C5-N6-O7 -74°; C3-P4-C9-N10 130°	0.99
5	C1-N2-C3-P4 176°; N2-C3-P4-C5 -74°; C3-P4-C5-N6 175°; P4-C5-N6-O7 53°; C3-P4-C9-N10 61°	1.86